## Reaction thermochemistry (computed, gas phase, 298.15 K, machine-learned potential, ±1.2 kcal/mol)

reaction: ΔH (kcal/mol) | ΔG (kcal/mol)
CNc1ccc(NC(=O)NC2CNCC3CCCCC3C2)cc1 + O[N+](=O)[O-] = CNc1ccc(NC(=O)NC2CNCC3CCCCC3C2)cc1[N+](=O)[O-] + O: -26.1 | -24.1
CNc1ccc(NC(=O)NC2CNCC3CCCCC3C2)cc1 + ClCl = CNc1ccc(NC(=O)NC2CNCC3CCCCC3C2)c(Cl)c1 + Cl: -26.0 | -24.9
CNc1ccc(NC(=O)NC2CNCC3CCCCC3C2)cc1 + ClCl = CNc1ccc(NC(=O)NC2CNCC3CCCCC3C2)cc1Cl + Cl: -28.7 | -28.0
CNc1ccc(NC(=O)NC2CNCC3CCCCC3C2)cc1 + O = CNc1ccc(NC(=O)O)cc1 + NC1CNCC2CCCCC2C1: 6.3 | 4.1